## Calculated conformers (isolated molecules, atoms numbered as in the SMILES, hydrogens last, machine-learned potential, ±0.1 kcal/mol)

### NC(=O)CC(=O)NCCc1ccccc1

conformer: shape | ΔE (kcal/mol)
1: H16-N1-C2-O3 -6°; N1-C2-C4-C5 -50°; C2-C4-C5-O6 65°; C4-C5-N7-C8 168°; C5-N7-C8-C9 -73°; hydrogen bond N1-H···O6 2.08 Å | 0.00
2: H16-N1-C2-O3 8°; N1-C2-C4-C5 42°; C2-C4-C5-O6 -51°; C4-C5-N7-C8 173°; C5-N7-C8-C9 -77°; hydrogen bond N1-H···O6 1.99 Å | 0.64
3: H16-N1-C2-O3 -4°; N1-C2-C4-C5 -121°; C2-C4-C5-O6 139°; C4-C5-N7-C8 174°; C5-N7-C8-C9 -67°; hydrogen bond N7-H···O3 2.01 Å | 1.11
4: H16-N1-C2-O3 -169°; N1-C2-C4-C5 -44°; C2-C4-C5-O6 56°; C4-C5-N7-C8 179°; C5-N7-C8-C9 145°; hydrogen bond N1-H···O6 2.02 Å | 1.12
5: H16-N1-C2-O3 8°; N1-C2-C4-C5 45°; C2-C4-C5-O6 -57°; C4-C5-N7-C8 178°; C5-N7-C8-C9 -82°; hydrogen bond N1-H···O6 2.03 Å | 1.46

### NC(=O)CC(=O)NCCl

1: H10-N1-C2-O3 2°; N1-C2-C4-C5 129°; C2-C4-C5-O6 -141°; C4-C5-N7-C8 -174°; C5-N7-C8-Cl9 86°; hydrogen bond N7-H···O3 1.96 Å | 0.00
2: H10-N1-C2-O3 -1°; N1-C2-C4-C5 134°; C2-C4-C5-O6 -151°; C4-C5-N7-C8 172°; C5-N7-C8-Cl9 -91°; hydrogen bond N7-H···O3 1.95 Å | 0.31
3: H10-N1-C2-O3 -8°; N1-C2-C4-C5 -44°; C2-C4-C5-O6 51°; C4-C5-N7-C8 -172°; C5-N7-C8-Cl9 89°; hydrogen bond N1-H···O6 2.03 Å | 0.72
4: H10-N1-C2-O3 167°; N1-C2-C4-C5 71°; C2-C4-C5-O6 -95°; C4-C5-N7-C8 8°; C5-N7-C8-Cl9 82° | 2.48
5: H10-N1-C2-O3 -168°; N1-C2-C4-C5 -22°; C2-C4-C5-O6 11°; C4-C5-N7-C8 -15°; C5-N7-C8-Cl9 -74°; hydrogen bond N1-H···O6 1.93 Å | 3.16

### NC(=O)CC(=O)NC[N+](=O)[O-]

1: H12-N1-C2-O3 173°; N1-C2-C4-C5 126°; C2-C4-C5-O6 -139°; C4-C5-N7-C8 -170°; C5-N7-C8-N9 76°; hydrogen bond N7-H···O3 1.95 Å | 0.00
2: H12-N1-C2-O3 -1°; N1-C2-C4-C5 132°; C2-C4-C5-O6 -150°; C4-C5-N7-C8 169°; C5-N7-C8-N9 -81°; hydrogen bond N7-H···O3 1.95 Å | 0.51
3: H12-N1-C2-O3 -170°; N1-C2-C4-C5 -40°; C2-C4-C5-O6 47°; C4-C5-N7-C8 -169°; C5-N7-C8-N9 78°; hydrogen bond N1-H···O6 2.02 Å | 1.58
4: H12-N1-C2-O3 -171°; N1-C2-C4-C5 -43°; C2-C4-C5-O6 59°; C4-C5-N7-C8 173°; C5-N7-C8-N9 -76°; hydrogen bond N1-H···O6 2.08 Å | 1.77

### NC(=O)CC(=O)NCc1ccc(C(F)(F)F)cc1

1: H19-N1-C2-O3 177°; N1-C2-C4-C5 130°; C2-C4-C5-O6 -143°; C4-C5-N7-C8 -177°; C5-N7-C8-C9 84°; hydrogen bond N7-H···O3 1.96 Å | 0.00
2: H19-N1-C2-O3 174°; N1-C2-C4-C5 126°; C2-C4-C5-O6 -139°; C4-C5-N7-C8 -175°; C5-N7-C8-C9 85°; hydrogen bond N7-H···O3 1.99 Å | 0.01
3: H19-N1-C2-O3 -1°; N1-C2-C4-C5 133°; C2-C4-C5-O6 -150°; C4-C5-N7-C8 177°; C5-N7-C8-C9 -90°; hydrogen bond N7-H···O3 1.96 Å | 0.21
4: H19-N1-C2-O3 -179°; N1-C2-C4-C5 -134°; C2-C4-C5-O6 152°; C4-C5-N7-C8 -176°; C5-N7-C8-C9 87°; hydrogen bond N7-H···O3 1.95 Å | 0.28
5: H19-N1-C2-O3 -171°; N1-C2-C4-C5 -44°; C2-C4-C5-O6 57°; C4-C5-N7-C8 178°; C5-N7-C8-C9 -91°; hydrogen bond N1-H···O6 2.05 Å | 0.49

### NC(=O)CC(=O)NCc1ccccc1

1: H15-N1-C2-O3 -175°; N1-C2-C4-C5 -128°; C2-C4-C5-O6 143°; C4-C5-N7-C8 178°; C5-N7-C8-C9 -89°; hydrogen bond N7-H···O3 1.98 Å | 0.00
2: H15-N1-C2-O3 -3°; N1-C2-C4-C5 -125°; C2-C4-C5-O6 141°; C4-C5-N7-C8 176°; C5-N7-C8-C9 -85°; hydrogen bond N7-H···O3 1.99 Å | 0.03
3: H15-N1-C2-O3 2°; N1-C2-C4-C5 123°; C2-C4-C5-O6 -140°; C4-C5-N7-C8 -178°; C5-N7-C8-C9 93°; hydrogen bond N7-H···O3 2.01 Å | 0.03
4: H15-N1-C2-O3 1°; N1-C2-C4-C5 130°; C2-C4-C5-O6 -150°; C4-C5-N7-C8 174°; C5-N7-C8-C9 -90°; hydrogen bond N7-H···O3 1.98 Å | 0.19
5: H15-N1-C2-O3 -7°; N1-C2-C4-C5 -43°; C2-C4-C5-O6 54°; C4-C5-N7-C8 -179°; C5-N7-C8-C9 -172°; hydrogen bond N1-H···O6 2.01 Å | 0.21

### NC(=O)CNC(=O)CBr

1: H10-N1-C2-O3 3°; N1-C2-C4-N5 67°; C2-C4-N5-C6 -83°; C4-N5-C6-O7 2°; N5-C6-C8-Br9 1°; hydrogen bond N1-H···O7 2.05 Å | 0.00
2: H10-N1-C2-O3 -179°; N1-C2-C4-N5 179°; C2-C4-N5-C6 180°; C4-N5-C6-O7 0°; N5-C6-C8-Br9 2° | 0.87